Bond lengths and angles, calculated (isolated molecules, atoms numbered as in the SMILES, hydrogens last):

CC(=O)N[N@]1C[C@@H]1N(C)C:

bond: length (Å)
C1-C2: 1.504
C2=O3: 1.217
C2-N4: 1.372
N4-N5: 1.405
N5-C6: 1.465
C6-C7: 1.482
C7-N8: 1.424
N8-C9: 1.455
N8-C10: 1.458
C7-N5: 1.476

angle: value (degrees)
C1-C2-O3: 123.4
C1-C2-N4: 116.6
O3-C2-N4: 120.0
C2-N4-N5: 119.2
N4-N5-C6: 113.3
N4-N5-C7: 114.1
C6-N5-C7: 60.5
N5-C6-C7: 60.1
C6-C7-N8: 117.7
C6-C7-N5: 59.4
N8-C7-N5: 117.5
C7-N8-C9: 111.3
C7-N8-C10: 110.2
C9-N8-C10: 111.0

CC(=O)N[N@]1C[C@H]1[Si](C)(C)C:

bond: length (Å)
C1-C2: 1.509
C2=O3: 1.214
C2-N4: 1.373
N4-N5: 1.422
N5-C6: 1.474
C6-C7: 1.485
C7-Si8: 1.874
Si8-C9: 1.867
Si8-C10: 1.869
Si8-C11: 1.859
C7-N5: 1.490

angle: value (degrees)
C1-C2-O3: 122.7
C1-C2-N4: 114.2
O3-C2-N4: 123.0
C2-N4-N5: 118.4
N4-N5-C6: 110.2
N4-N5-C7: 110.8
C6-N5-C7: 60.1
N5-C6-C7: 60.5
C6-C7-Si8: 123.4
C6-C7-N5: 59.4
Si8-C7-N5: 114.5
C7-Si8-C9: 107.9
C7-Si8-C10: 107.7
C7-Si8-C11: 109.3

CC(=O)N[N@]1C[C@@H]1[Si](C)(C)C:

bond: length (Å)
C1-C2: 1.502
C2=O3: 1.216
C2-N4: 1.374
N4-N5: 1.423
N5-C6: 1.456
C6-C7: 1.490
C7-Si8: 1.880
Si8-C9: 1.869
Si8-C10: 1.867
Si8-C11: 1.866
C7-N5: 1.496

angle: value (degrees)
C1-C2-O3: 124.0
C1-C2-N4: 115.9
O3-C2-N4: 120.0
C2-N4-N5: 119.3
N4-N5-C6: 111.5
N4-N5-C7: 112.8
C6-N5-C7: 60.6
N5-C6-C7: 61.0
C6-C7-Si8: 123.1
C6-C7-N5: 58.4
Si8-C7-N5: 123.4
C7-Si8-C9: 105.1
C7-Si8-C10: 112.3
C7-Si8-C11: 110.0

CC(=O)N[N@]1C[C@H]1c1ccc(N)cc1:

bond: length (Å)
C1-C2: 1.503
C2=O3: 1.214
C2-N4: 1.384
N4-N5: 1.430
N5-C6: 1.468
C6-C7: 1.480
C7-C8: 1.480
C8:C9: 1.393
C9:C10: 1.389
C10:C11: 1.395
C11-N12: 1.397
C11:C13: 1.397
C13:C14: 1.387
C7-N5: 1.485
C14:C8: 1.395

angle: value (degrees)
C1-C2-O3: 124.0
C1-C2-N4: 115.8
O3-C2-N4: 120.1
C2-N4-N5: 117.9
N4-N5-C6: 110.3
N4-N5-C7: 111.0
C6-N5-C7: 60.1
N5-C6-C7: 60.5
C6-C7-C8: 123.3
C6-C7-N5: 59.4
C8-C7-N5: 117.1
C7-C8-C9: 119.9
C7-C8-C14: 121.7
C9-C8-C14: 118.3

CC(=O)N[N@]1C[C@@H]1c1ccc([N+](=O)[O-])cc1:

bond: length (Å)
C1-C2: 1.509
C2=O3: 1.214
C2-N4: 1.374
N4-N5: 1.417
N5-C6: 1.470
C6-C7: 1.473
C7-C8: 1.480
C8:C9: 1.398
C9:C10: 1.387
C10:C11: 1.385
C11-N12: 1.468
N12=O13: 1.222
N12-O14: 1.222
C11:C15: 1.386
C15:C16: 1.388
C7-N5: 1.512
C16:C8: 1.398

angle: value (degrees)
C1-C2-O3: 123.2
C1-C2-N4: 113.7
O3-C2-N4: 123.0
C2-N4-N5: 119.0
N4-N5-C6: 111.0
N4-N5-C7: 112.1
C6-N5-C7: 59.2
N5-C6-C7: 61.8
C6-C7-C8: 124.3
C6-C7-N5: 59.0
C8-C7-N5: 121.2
C7-C8-C9: 117.7
C7-C8-C16: 123.5
C9-C8-C16: 118.8

CC(=O)O[C@H]1C[N@]1N:

bond: length (Å)
C1-C2: 1.497
C2=O3: 1.202
C2-O4: 1.357
O4-C5: 1.401
C5-C6: 1.463
C6-N7: 1.482
N7-N8: 1.452
N7-C5: 1.443

angle: value (degrees)
C1-C2-O3: 126.1
C1-C2-O4: 110.9
O3-C2-O4: 123.0
C2-O4-C5: 113.2
O4-C5-C6: 118.7
O4-C5-N7: 115.2
C6-C5-N7: 61.3
C5-C6-N7: 58.7
C6-N7-N8: 111.0
C6-N7-C5: 60.0
N8-N7-C5: 108.9